Geometry, computed (isolated molecules, Å, at the energy minimum):

43
C14H20FN5O2S
C 0.760 1.554 -2.118
C -2.449 1.351 -0.791
H 0.179 -2.562 -2.502
N -1.605 0.593 -0.074
C 0.452 -0.688 1.428
C -0.784 -0.110 2.125
H 2.991 -1.386 1.844
H 2.303 2.172 -4.787
H 1.893 -2.670 -2.895
H -0.962 2.385 3.518
H -0.791 -0.256 -1.765
H -0.141 3.421 -4.576
H 1.100 -1.093 -2.986
H -3.965 2.554 -1.969
C -3.204 2.052 -1.427
C 0.082 -1.165 0.010
N -0.677 -3.457 0.463
H 2.575 -2.405 3.239
H 0.286 -3.654 0.191
H -1.528 -0.909 2.153
H 2.323 -0.647 3.320
C -0.463 0.048 -0.769
H -0.065 -0.485 4.179
C -0.589 1.509 4.028
N 1.815 1.364 -2.861
H -1.045 2.629 -2.299
C -1.349 1.036 1.300
S 1.636 -1.794 -0.734
N -1.002 -2.136 0.045
C 2.291 -1.525 2.670
C 1.585 2.128 -3.989
N -0.145 2.389 -2.687
H -1.435 -2.210 -0.866
H -0.651 1.881 1.290
H -2.296 1.375 1.713
C -0.448 0.290 3.529
C 0.378 2.761 -3.907
C 1.132 -2.036 -2.446
H -0.680 -3.449 1.474
F -0.261 1.774 5.305
O 0.976 -1.757 2.192
O 0.573 1.027 -0.888
H 1.205 0.099 1.321
SMILES: C#CN1C[C@H](/C=C/F)[C@@H](OC)[C@](NN)(SC)[C@@H]1Oc1ncc[nH]1

43
C14H20FN5O2S
N 3.046 1.215 -1.972
S -0.928 1.231 2.052
H -0.939 -1.353 -0.669
H -0.424 -1.511 2.309
H -3.031 -2.062 -1.008
H 1.894 -2.042 1.805
H -0.472 2.588 -1.653
H 3.644 0.785 -1.283
H -1.304 -3.645 3.066
C -1.012 -4.010 2.092
N -1.477 1.186 -0.615
C 2.196 2.500 -3.516
C 1.294 -1.572 1.029
F -1.267 -5.319 1.933
C 4.084 0.428 1.160
H -2.878 2.135 2.960
O 1.053 0.187 -1.239
H 5.096 0.696 1.335
H -1.875 3.091 -0.970
C -0.470 -3.285 1.127
C 2.903 0.174 1.114
C -1.074 -0.995 0.362
H 1.586 -2.001 0.064
C -0.686 0.498 0.392
H 2.034 3.201 -4.315
C 1.704 1.056 -2.034
H -2.806 2.493 1.223
O -2.403 -1.207 0.774
C -2.657 1.726 1.976
N -1.044 2.537 -0.814
C -3.347 -1.315 -0.274
H -3.503 -0.357 -0.771
H 1.101 1.692 0.199
H -0.231 -3.762 0.183
C 3.376 2.155 -2.925
N 1.592 -0.134 1.045
C -0.185 -1.825 1.292
H -3.292 0.868 1.782
H -4.278 -1.644 0.181
H 4.387 2.476 -3.089
C 0.819 0.644 0.119
N 1.144 1.807 -2.945
H -1.370 0.671 -1.484
SMILES: C#CN1C[C@H](/C=C/F)[C@@H](OC)[C@@](NN)(SC)[C@@H]1Oc1ncc[nH]1

42
C13H24N2O2S
H -0.347 2.735 4.197
H -1.958 1.570 0.936
C -0.809 2.508 3.240
H -1.694 -3.286 -0.002
C -0.556 -3.826 -1.813
O -1.215 -1.698 -1.181
H 2.903 -0.010 2.508
H -0.532 1.121 -1.455
C 0.079 3.010 2.131
C 2.010 1.206 0.917
H 2.643 0.667 0.210
H 0.227 3.301 0.059
C 0.170 -2.843 -2.737
C -1.122 -0.714 -3.332
H 2.401 2.215 1.032
H 1.250 -2.920 -2.615
H 0.441 -1.066 2.798
C -0.187 2.526 0.708
O 0.982 3.793 2.348
C -0.333 -1.453 -2.273
H 0.046 -4.698 -1.568
H 1.363 -1.444 1.330
N -0.101 0.094 1.116
C 0.562 1.198 0.397
H -0.480 -0.468 -4.175
H 1.610 1.058 3.045
H -1.778 3.007 3.188
H 0.031 -2.838 0.023
H -0.984 1.438 3.127
S 1.167 -0.543 -1.735
C 1.945 0.422 2.226
C 0.500 1.027 -1.128
C -0.856 -2.954 -0.609
H -1.490 -4.161 -2.262
H -1.556 0.202 -2.937
N -1.594 2.339 0.384
H -0.061 -3.003 -3.788
H -1.938 -1.352 -3.673
C 0.898 -0.636 1.907
H -2.134 3.166 0.596
H -0.575 -0.514 0.460
H 1.071 1.828 -1.599
SMILES: CC(=O)[C@H](N)[C@@]1(CS[C@@]2(C)CCCO2)CCCN1